**Proton affinity by substituent (computed, isolated molecules, 298.15 K, ±2 kJ/mol)**

| substituent | molecule | product | proton affinity (kJ/mol) |
| --- | --- | --- | --- |
| trifluoromethyl | CC(=O)c1ccnc(C(F)(F)F)n1 | CC(=O)c1ccnc(C(F)(F)F)[nH+]1 | 855 |
| chloro | CC(=O)c1ccnc(Cl)n1 | CC(=O)c1ccnc(Cl)[nH+]1 | 873 |
| methylsulfonyl | CC(=O)c1ccnc(S(C)(=O)=O)n1 | CC(=O)c1ccnc(S(C)(=O)=O)[nH+]1 | 874 |
| bromo | CC(=O)c1ccnc(Br)n1 | CC(=O)c1ccnc(Br)[nH+]1 | 877 |
| mercapto | CC(=O)c1ccnc(S)n1 | CC(=O)c1ccnc(S)[nH+]1 | 896 |
| acetyl | CC(=O)c1ccnc(C(C)=O)n1 | CC(=O)c1ccnc(C(C)=O)[nH+]1 | 907 |
| carbamoyl | CC(=O)c1ccnc(C(N)=O)n1 | CC(=O)c1ccnc(C(N)=O)[nH+]1 | 912 |
| 4-chlorophenyl | CC(=O)c1ccnc(-c2ccc(Cl)cc2)n1 | CC(=O)c1ccnc(-c2ccc(Cl)cc2)[nH+]1 | 915 |
| vinyl | C=Cc1nccc(C(C)=O)n1 | C=Cc1nccc(C(C)=O)[nH+]1 | 916 |
| isopropyl | CC(=O)c1ccnc(C(C)C)n1 | CC(=O)c1ccnc(C(C)C)[nH+]1 | 923 |
| phenyl | CC(=O)c1ccnc(-c2ccccc2)n1 | CC(=O)c1ccnc(-c2ccccc2)[nH+]1 | 924 |
| dimethylamino | CC(=O)c1ccnc(N(C)C)n1 | CC(=O)c1ccnc(N(C)C)[nH+]1 | 955 |